Bond dissociation enthalpy by substituent, computed (gas phase, 298.15 K, ±2 kJ/mol)

{"substituent": "aminomethyl", "molecule": "NCCCOP(=O)(O)O", "product": "NCC[CH]OP(=O)(O)O + [H]", "bond_dissociation_enthalpy_kj_per_mol": 406.9}
{"substituent": "carboxy", "molecule": "O=C(O)CCOP(=O)(O)O", "product": "O=C(O)C[CH]OP(=O)(O)O + [H]", "bond_dissociation_enthalpy_kj_per_mol": 408.6}
{"substituent": "H", "molecule": "CCOP(=O)(O)O", "product": "C[CH]OP(=O)(O)O + [H]", "bond_dissociation_enthalpy_kj_per_mol": 411.3}
{"substituent": "ethyl", "molecule": "CCCCOP(=O)(O)O", "product": "CCC[CH]OP(=O)(O)O + [H]", "bond_dissociation_enthalpy_kj_per_mol": 412.4}
{"substituent": "hydroxymethyl", "molecule": "O=P(O)(O)OCCCO", "product": "O=P(O)(O)O[CH]CCO + [H]", "bond_dissociation_enthalpy_kj_per_mol": 413.7}
{"substituent": "cyclopropyl", "molecule": "O=P(O)(O)OCCC1CC1", "product": "O=P(O)(O)O[CH]CC1CC1 + [H]", "bond_dissociation_enthalpy_kj_per_mol": 414.6}
{"substituent": "fluoro", "molecule": "O=P(O)(O)OCCF", "product": "O=P(O)(O)O[CH]CF + [H]", "bond_dissociation_enthalpy_kj_per_mol": 416.1}
{"substituent": "phenyl", "molecule": "O=P(O)(O)OCCc1ccccc1", "product": "O=P(O)(O)O[CH]Cc1ccccc1 + [H]", "bond_dissociation_enthalpy_kj_per_mol": 416.6}